Distorted molecules, calculated positions (nm) and forces (kJ/mol/nm, ±9). Atoms in the order of the SMILES, hydrogens last

**C(=C\c1ccccc1)/C=N/Cc1ccccc1**

Energy above the relaxed shape: 32.9 kJ/mol

32
positions, forces
C -0.0276 -0.1128 0.0382 -1892 1104 -1786
C 0.0519 -0.2039 0.0848 3384 616 4775
C 0.0864 -0.3361 0.0459 -331 -1096 -1093
C 0.1860 -0.4104 0.1100 -16 169 96
C 0.2173 -0.5392 0.0682 -35 31 -17
C 0.1489 -0.5961 -0.0385 -5 8 -6
C 0.0492 -0.5232 -0.1031 -30 2 -26
C 0.0183 -0.3947 -0.0615 110 -381 -102
C -0.0489 0.0190 0.0951 98 -14 121
N -0.1295 0.1021 0.0416 17 -58 -7
C -0.1427 0.2314 0.1065 47 4 -2
C -0.1067 0.3431 0.0116 -19 -21 -2
C -0.1613 0.3470 -0.1168 7 -4 16
C -0.1295 0.4507 -0.2034 17 18 22
C -0.0429 0.5519 -0.1629 -19 11 -39
C 0.0119 0.5485 -0.0354 19 9 5
C -0.0197 0.4442 0.0512 2 -13 46
H -0.0837 -0.1353 -0.0516 -200 247 -105
H 0.1109 -0.1704 0.1830 -1118 -642 -1870
H 0.2392 -0.3663 0.1933 3 32 18
H 0.2948 -0.5949 0.1190 -15 18 1
H 0.1726 -0.6963 -0.0711 5 -2 -1
H -0.0045 -0.5670 -0.1860 -5 -23 -16
H -0.0598 -0.3399 -0.1123 -2 17 4
H 0.0074 0.0435 0.1860 18 -16 9
H -0.0811 0.2388 0.1970 -5 1 -7
H -0.2472 0.2421 0.1364 -16 0 4
H -0.2276 0.2676 -0.1483 -3 -6 -3
H -0.1722 0.4527 -0.3027 -7 1 -21
H -0.0183 0.6327 -0.2305 -1 -16 12
H 0.0796 0.6264 -0.0033 1 1 1
H 0.0237 0.4414 0.1504 -7 3 -26

**C[S@@](=O)C(=O)C(=O)CCO**

Energy above the relaxed shape: 123.9 kJ/mol

18
positions, forces
C -0.2126 -0.1149 -0.1514 4240 -6028 5839
S -0.2009 -0.0310 0.0108 -1589 234 -93
O -0.1324 -0.1164 0.1115 504 -331 -169
C -0.0812 0.0964 -0.0406 -98 -1253 -77
O -0.0746 0.1415 -0.1500 -179 541 -1064
C 0.0065 0.1401 0.0698 873 1621 822
O -0.0454 0.1990 0.1628 196 -511 -214
C 0.1556 0.1230 0.0478 -1532 -292 2074
C 0.1875 -0.0190 0.0808 1233 -1706 -1318
O 0.1224 -0.1100 -0.0113 -3265 -557 2826
H -0.2746 -0.2056 -0.1364 -163 984 -232
H -0.1046 -0.1610 -0.1566 -1768 1079 -585
H -0.2357 -0.0500 -0.2175 -1580 4033 -4620
H 0.2068 0.1823 0.1188 337 866 894
H 0.1841 0.1584 -0.0456 371 -10 -1905
H 0.1735 -0.0461 0.1875 -263 294 -668
H 0.2902 -0.0409 0.0540 514 436 520
H 0.0370 -0.1395 0.0466 2167 599 -2028

**N#CCc1cc(-c2cccs2)n[nH]1**

Energy above the relaxed shape: 158.2 kJ/mol

20
positions, forces
N 0.3934 0.1946 0.2811 29 47 88
C 0.3308 0.0994 0.2617 -143 -221 -395
C 0.2480 -0.0154 0.2278 -1140 -2703 194
C 0.1445 0.0098 0.1167 4162 3869 3736
C 0.0457 -0.0548 0.0648 -2295 -4838 -595
C -0.0196 0.0254 -0.0211 -613 4114 -3413
C -0.1277 0.0028 -0.1211 413 -528 1826
C -0.2014 -0.1142 -0.1334 4985 -1797 4208
C -0.2909 -0.1128 -0.2290 -4037 -625 -2762
C -0.3088 0.0065 -0.2858 633 3634 -624
S -0.1929 0.1253 -0.2195 -689 -1010 -592
N 0.0466 0.1509 -0.0219 -3979 -1864 -1624
N 0.1334 0.1361 0.0692 3841 2341 1466
H 0.3076 -0.1035 0.1882 -110 1145 737
H 0.1970 -0.0570 0.3239 769 875 -1543
H 0.0285 -0.1588 0.0772 -300 -565 224
H -0.1723 -0.2084 -0.0746 -509 1555 -861
H -0.3597 -0.1901 -0.2534 -143 -734 -59
H -0.3799 0.0521 -0.3542 86 -712 32
H 0.1955 0.2212 0.0871 -961 -1986 -47

**Br[C@@H]1N[C@@H]1c1cccs1**

Energy above the relaxed shape: 67.3 kJ/mol

15
positions, forces
Br 0.2458 0.0779 -0.1298 -32 54 -123
C 0.1515 0.1721 0.0031 -927 1468 1531
N 0.1360 0.1049 0.1339 740 1710 1140
C 0.0149 0.1314 0.0566 1926 -2817 -1192
C -0.0482 0.0049 0.0073 -791 764 -751
C -0.0105 -0.1262 0.0256 -3331 1984 -2087
C -0.0962 -0.2144 -0.0440 -1246 -879 -1503
C -0.1921 -0.1512 -0.1284 1517 -42 2050
S -0.1859 0.0236 -0.1048 1107 -1600 553
H 0.1686 0.2844 0.0059 90 -1628 -292
H 0.1503 0.1748 0.2142 -327 -1282 -1603
H -0.0494 0.2048 0.0875 -1338 1786 546
H 0.0682 -0.1483 0.0827 2690 -1034 2045
H -0.0883 -0.3265 -0.0342 -115 1383 -311
H -0.2690 -0.1993 -0.1867 35 132 -2

**CS(=O)(=O)COC(=S)CC=O**

Energy above the relaxed shape: 38.2 kJ/mol

19
positions, forces
C -0.1270 -0.1986 -0.0433 778 1828 1209
S 0.0478 -0.2251 -0.0597 -1884 -1125 -2001
O 0.0993 -0.2613 0.0673 632 -52 474
O 0.0662 -0.3095 -0.1779 297 1178 1406
C 0.1005 -0.0604 -0.1043 2395 -1261 1238
O 0.0833 0.0211 0.0113 -33 36 -1090
C 0.0838 0.1514 -0.0134 -599 1598 -169
S 0.1127 0.2350 -0.1546 -95 -1111 1086
C 0.0391 0.2224 0.1127 476 -110 37
C -0.1048 0.2001 0.1471 -1987 -1693 -936
O -0.1807 0.1271 0.0810 1459 1481 1239
H -0.1703 -0.1725 -0.1367 -159 350 -752
H -0.1725 -0.2857 -0.0079 -420 -1509 535
H -0.1420 -0.1183 0.0339 110 -604 -844
H 0.0502 -0.0269 -0.1910 -541 474 -720
H 0.2106 -0.0751 -0.1213 -877 344 -205
H 0.0559 0.3288 0.1057 102 283 -118
H 0.0988 0.1864 0.1969 -20 -33 76
H -0.1444 0.2489 0.2394 363 -75 -466

**C[S@@](=O)COC(=O)CC(=O)O**

Energy above the relaxed shape: 30.4 kJ/mol

19
positions, forces
C 0.1301 0.2049 -0.0522 356 658 137
S 0.1604 0.1455 0.1105 188 -1259 620
O 0.2010 0.2558 0.1998 -82 428 -138
C -0.0137 0.1168 0.1546 -493 -495 39
O -0.0792 0.0261 0.0624 8 255 609
C -0.0645 -0.1045 0.0913 1922 -668 433
O 0.0011 -0.1463 0.1854 -1126 459 -896
C -0.1219 -0.1939 -0.0170 -1178 2840 346
C -0.0495 -0.1806 -0.1460 1743 704 -189
O 0.0505 -0.1110 -0.1628 -1798 -1322 -211
O -0.1082 -0.2581 -0.2400 -267 376 1458
H 0.2259 0.2349 -0.0900 544 62 -207
H 0.0706 0.2936 -0.0433 -604 383 -188
H 0.0903 0.1277 -0.1148 -408 -398 -184
H -0.0161 0.0780 0.2578 92 108 -520
H -0.0674 0.2108 0.1478 26 133 -51
H -0.2244 -0.1548 -0.0359 384 -606 60
H -0.1240 -0.2908 0.0200 -135 -1753 355
H -0.0567 -0.2476 -0.3173 828 95 -1473

**N[C@@](O)(F)CCl**

Energy above the relaxed shape: 57.1 kJ/mol

11
positions, forces
N -0.1031 0.0064 0.1153 -135 -9462 -4648
C -0.0355 -0.0023 -0.0140 -94 1134 996
O -0.0623 -0.1205 -0.0775 -324 132 650
F -0.0820 0.1027 -0.0944 72 -77 -168
C 0.1130 0.0225 0.0078 -33 -62 0
Cl 0.2016 0.0163 -0.1461 27 -19 -34
H -0.1943 -0.0444 0.0987 1265 1130 725
H -0.1109 0.0886 0.1480 -820 7166 2471
H -0.0087 -0.1236 -0.1574 56 64 21
H 0.1288 0.1206 0.0516 -19 -24 -12
H 0.1524 -0.0551 0.0724 6 16 0

**COc1cc(CC#N)on1**

Energy above the relaxed shape: 75.3 kJ/mol

16
positions, forces
C 0.2052 -0.2576 -0.0058 24 -46 -23
O 0.0734 -0.2125 0.0264 217 33 -81
C 0.0517 -0.0834 0.0034 -2006 -163 686
C -0.0836 -0.0233 0.0328 10030 5443 -4488
C -0.0471 0.1087 -0.0097 -1576 -2303 1040
C -0.1287 0.2335 -0.0130 68 135 -72
C -0.2646 0.2092 0.0346 -16 -13 13
N -0.3717 0.1882 0.0726 38 8 -15
O 0.0792 0.1219 -0.0534 -704 -264 288
N 0.1429 -0.0028 -0.0448 -453 -292 218
H 0.2789 -0.2049 0.0545 2 6 11
H 0.2060 -0.3636 0.0166 15 -10 2
H 0.2263 -0.2403 -0.1111 -7 -7 10
H -0.1636 -0.0602 0.0671 -5617 -2580 2403
H -0.0822 0.3100 0.0491 -7 26 1
H -0.1329 0.2723 -0.1148 -10 24 6